Computed conformers (isolated molecules, atoms numbered as in the SMILES, hydrogens last, machine-learned potential, ±0.1 kcal/mol)

C=C(c1cccc(S[C@@H]2C[C@H]3NCC[C@@]3(C)S2)c1)[N+](=O)[O-]

conformer: shape, relative energy (kcal/mol)
1: C1-C2-C3-C4 134°; C6-C7-S8-C9 85°; C7-S8-C9-C10 54°; C1-C2-N19-O20 -18°, 0.00
2: C1-C2-C3-C4 140°; C6-C7-S8-C9 177°; C7-S8-C9-C10 -172°; C1-C2-N19-O20 158°, 1.01
3: C1-C2-C3-C4 43°; C6-C7-S8-C9 127°; C7-S8-C9-C10 -66°; C1-C2-N19-O20 16°, 1.38
4: C1-C2-C3-C4 -135°; C6-C7-S8-C9 94°; C7-S8-C9-C10 -178°; C1-C2-N19-O20 15°, 1.44
5: C1-C2-C3-C4 -43°; C6-C7-S8-C9 -94°; C7-S8-C9-C10 -78°; C1-C2-N19-O20 162°, 1.88

CC(=O)Cc1ncccc1N

1: C1-C2-C4-C5 -89°; C2-C4-C5-N6 102°; C9-C10-N11-H20 -146°; hydrogen bond N11-H···O3 2.07 Å, 0.00
2: C1-C2-C4-C5 -55°; C2-C4-C5-N6 114°; C9-C10-N11-H20 26°, 2.49

COC(=O)[C@@H]1CC[C@@H]1Cc1ccccc1

1: C1-O2-C3-O4 2°; O2-C3-C5-C6 -159°; C7-C8-C9-C10 -177°; C8-C9-C10-C11 124°, 0.00
2: C1-O2-C3-O4 1°; O2-C3-C5-C6 -168°; C7-C8-C9-C10 70°; C8-C9-C10-C11 -90°, 0.48
3: C1-O2-C3-O4 2°; O2-C3-C5-C6 -136°; C7-C8-C9-C10 -160°; C8-C9-C10-C11 -52°, 0.62
4: C1-O2-C3-O4 1°; O2-C3-C5-C6 -176°; C7-C8-C9-C10 73°; C8-C9-C10-C11 76°, 0.70
5: C1-O2-C3-O4 1°; O2-C3-C5-C6 -170°; C7-C8-C9-C10 73°; C8-C9-C10-C11 -100°, 0.75

COC(=O)N(C(C)=O)[C@@]1(C#N)CNC[C@@H](C)C1

1: C1-O2-C3-O4 -13°; O2-C3-N5-C6 127°; C3-N5-C6-C7 14°; C3-N5-C9-C10 -23°; N5 on C9 equatorial; C10 on C9 axial; C16 on C15 equatorial, 0.00
2: C1-O2-C3-O4 -7°; O2-C3-N5-C6 130°; C3-N5-C6-C7 11°; C3-N5-C9-C10 -143°; N5 on C9 equatorial; C10 on C9 axial; C16 on C15 equatorial, 1.29
3: C1-O2-C3-O4 1°; O2-C3-N5-C6 -18°; C3-N5-C6-C7 55°; C3-N5-C9-C10 -169°; N5 on C9 equatorial; C10 on C9 axial; C16 on C15 equatorial, 1.49
4: C1-O2-C3-O4 15°; O2-C3-N5-C6 -122°; C3-N5-C6-C7 -11°; C3-N5-C9-C10 23°; N5 on C9 equatorial; C10 on C9 axial; C16 on C15 equatorial, 1.51
5: C1-O2-C3-O4 0°; O2-C3-N5-C6 -10°; C3-N5-C6-C7 63°; C3-N5-C9-C10 56°; N5 on C9 equatorial; C10 on C9 axial; C16 on C15 equatorial, 2.84

O=C(O)C[C@@H]1C[C@@H]1c1ccccc1

1: O1-C2-O3-H14 0°; O1-C2-C4-C5 5°; C2-C4-C5-C6 158°; C6-C7-C8-C9 29°, 0.00
2: O1-C2-O3-H14 -1°; O1-C2-C4-C5 -9°; C2-C4-C5-C6 -87°; C6-C7-C8-C9 -151°, 1.20
3: O1-C2-O3-H14 -1°; O1-C2-C4-C5 102°; C2-C4-C5-C6 -76°; C6-C7-C8-C9 26°, 1.48
4: O1-C2-O3-H14 -1°; O1-C2-C4-C5 -158°; C2-C4-C5-C6 154°; C6-C7-C8-C9 29°, 1.59
5: O1-C2-O3-H14 3°; O1-C2-C4-C5 -57°; C2-C4-C5-C6 23°; C6-C7-C8-C9 27°, 2.69

O=C(O)C[C@@H]1C[C@H]1c1ccccc1

1: O1-C2-O3-H14 1°; O1-C2-C4-C5 8°; C2-C4-C5-C6 155°; C6-C7-C8-C9 126°, 0.00
2: O1-C2-O3-H14 -1°; O1-C2-C4-C5 -8°; C2-C4-C5-C6 -86°; C6-C7-C8-C9 33°, 0.18
3: O1-C2-O3-H14 -1°; O1-C2-C4-C5 110°; C2-C4-C5-C6 -77°; C6-C7-C8-C9 -145°, 0.46
4: O1-C2-O3-H14 0°; O1-C2-C4-C5 -7°; C2-C4-C5-C6 -86°; C6-C7-C8-C9 -55°, 1.30